Torsional profiles (calculated, gas phase, the rest relaxed at each angle, atoms numbered as in the SMILES, hydrogens last, ±0.004 eV)

O=C([SiH3])[C@@H]1CO1

O1-C2-C4-C5 angle (degrees): energy (eV)
- -165: 0.070
- -150: 0.023
- -135: 0.000
- -120: 0.007
- -105: 0.045
- -90: 0.104
- -75: 0.160
- -60: 0.196
- -45: 0.211
- -30: 0.215
- -15: 0.212
- 0: 0.202
- 15: 0.185
- 30: 0.170
- 45: 0.164
- 60: 0.172
- 75: 0.195
- 90: 0.232
- 105: 0.278
- 120: 0.303
- 135: 0.312
- 150: 0.269
- 165: 0.200
- 180: 0.135

CN(C)[C@@H]1CCN1

C1-N2-C4-C5 angle (degrees): energy (eV)
- -165: 0.070
- -150: 0.168
- -135: 0.211
- -120: 0.114
- -105: 0.049
- -90: 0.004
- -75: 0.000
- -60: 0.155
- -45: 0.235
- -30: 0.338
- -15: 0.383
- 0: 0.311
- 15: 0.214
- 30: 0.127
- 45: 0.075
- 60: 0.059
- 75: 0.097
- 90: 0.186
- 105: 0.276
- 120: 0.291
- 135: 0.207
- 150: 0.086
- 165: 0.005
- 180: 0.002

CC(C)(C)C=C=CC[SiH3]

C6-C7-C8-Si9 angle (degrees): energy (eV)
- -165: 0.111
- -150: 0.074
- -135: 0.037
- -120: 0.009
- -105: 0.000
- -90: 0.011
- -75: 0.026
- -60: 0.038
- -45: 0.042
- -30: 0.032
- -15: 0.011
- 0: 0.002
- 15: 0.011
- 30: 0.032
- 45: 0.042
- 60: 0.038
- 75: 0.026
- 90: 0.011
- 105: 0.000
- 120: 0.009
- 135: 0.037
- 150: 0.074
- 165: 0.111
- 180: 0.128

NCc1c[nH]c2ccccc12

N1-C2-C3-C4 angle (degrees): energy (eV)
- -165: 0.143
- -150: 0.098
- -135: 0.046
- -120: 0.009
- -105: 0.000
- -90: 0.016
- -75: 0.047
- -60: 0.074
- -45: 0.074
- -30: 0.053
- -15: 0.033
- 0: 0.025
- 15: 0.033
- 30: 0.053
- 45: 0.074
- 60: 0.074
- 75: 0.047
- 90: 0.016
- 105: 0.000
- 120: 0.009
- 135: 0.046
- 150: 0.098
- 165: 0.143
- 180: 0.162

O=C1N[C@@H](F)[C@@H]1c1ccc([N+](=O)[O-])cc1

C9-C10-N11-O12 angle (degrees): energy (eV)
- -165: 0.010
- -150: 0.039
- -135: 0.091
- -120: 0.156
- -105: 0.213
- -90: 0.236
- -75: 0.213
- -60: 0.155
- -45: 0.091
- -30: 0.039
- -15: 0.009
- 0: 0.000
- 15: 0.010
- 30: 0.039
- 45: 0.091
- 60: 0.157
- 75: 0.213
- 90: 0.236
- 105: 0.213
- 120: 0.155
- 135: 0.091
- 150: 0.038
- 165: 0.009
- 180: 0.000